Proton affinity by substituent (calculated, gas phase, 298.15 K, ±2 kJ/mol):

substituent: molecule, product, proton affinity (kJ/mol)
- nitro: O=C(O)C(C[N+](=O)[O-])c1ccco1, O=[N+]([O-])CC(C(O)=[OH+])c1ccco1, 815.6
- bromo: O=C(O)C(CBr)c1ccco1, OC(=[OH+])C(CBr)c1ccco1, 822.6
- 4-pyridyl: O=C(O)C(Cc1ccncc1)c1ccco1, OC(=[OH+])C(Cc1ccncc1)c1ccco1, 828.8
- H: CC(C(=O)O)c1ccco1, CC(C(O)=[OH+])c1ccco1, 836.5
- methyl: CCC(C(=O)O)c1ccco1, CCC(C(O)=[OH+])c1ccco1, 843.4
- hydroxy: O=C(O)C(CO)c1ccco1, OCC(C(O)=[OH+])c1ccco1, 860.7